A distorted molecule: computed forces (kJ/mol/Å, ±0.9) and positions (Å); atoms in the order of the SMILES, hydrogens last

**CC(=O)C/C=N/OC(=O)Cc1ccccc1**

Energy above the relaxed shape: 920.0 kJ/mol

{"atoms": ["C", "C", "O", "C", "C", "N", "O", "C", "O", "C", "C", "C", "C", "C", "C", "C", "H", "H", "H", "H", "H", "H", "H", "H", "H", "H", "H", "H", "H"],
 "forces": [[155.1, -195.1, -80.2], [149.2, -230.0, 430.8], [-129.6, 296.3, -272.1], [-839.5, -619.1, -594.5], [804.9, 758.3, -94.2], [-705.6, -578.9, 106.4], [465.7, 441.7, -105.1], [1155.3, 31.4, 908.9], [-579.8, -242.8, -202.2], [-665.6, 428.9, 104.8], [-622.4, -492.5, -762.5], [1096.8, 189.1, -71.6], [-654.1, -26.7, 233.6], [668.7, -477.6, -681.3], [-482.4, -27.6, -422.1], [-47.6, 299.6, 619.3], [-159.9, 143.6, 154.6], [-89.0, -56.3, -41.8], [90.7, 131.8, -18.9], [67.7, 1.3, 107.1], [44.4, 24.8, 100.7], [88.5, 43.3, 117.0], [134.6, 7.0, -42.5], [24.2, -0.5, -79.9], [-162.4, -212.6, -39.9], [156.6, -23.4, -35.1], [56.2, 193.6, 316.9], [174.1, 27.7, 282.0], [-194.4, 164.7, 61.7]],
 "positions": [[-0.65, -2.457, 0.045], [-0.52, -2.661, 1.507], [-0.091, -3.684, 2.129], [-0.984, -1.411, 2.56], [-0.066, -0.517, 2.699], [0.125, 0.608, 1.92], [1.125, 1.29, 2.143], [1.232, 2.506, 1.105], [2.338, 3.113, 1.385], [0.274, 2.625, 0.21], [0.275, 1.636, -0.704], [1.196, 0.876, -1.211], [1.414, 0.167, -2.448], [0.083, -0.204, -2.869], [-1.024, 0.193, -2.321], [-0.922, 1.208, -1.511], [-0.078, -3.255, -0.623], [-1.677, -2.272, -0.175], [-0.239, -1.518, -0.192], [-1.847, -1.032, 1.903], [-1.46, -2.02, 3.304], [0.836, -0.91, 3.11], [-0.736, 2.52, 0.778], [0.237, 3.671, -0.085], [2.256, 1.419, -0.849], [2.246, -0.349, -2.786], [-0.034, -0.926, -3.943], [-1.97, 0.013, -3.078], [-1.825, 1.339, -1.016]]}

Bond to hydrogen, length, relaxed length, force on H away from its neighbour:
C1–H17 1.188 1.085 -260.5
C1–H18 1.066 1.090 84.6
C1–H19 1.052 1.091 157.3
C4–H20 1.149 1.090 -111.7
C4–H21 1.073 1.088 36.1
C5–H22 1.066 1.087 104.0
C10–H23 1.164 1.086 -138.2
C10–H24 1.087 1.090 20.4
C12–H25 1.245 1.082 -242.6
C13–H26 1.036 1.080 148.9
C14–H27 1.299 1.080 -374.6
C15–H28 1.225 1.080 -312.8
C16–H29 1.038 1.083 219.3